Calculated isomers of C5H8OS (gas phase, 298.15 K, ±0.3 kcal/mol)

isomer: enthalpy above the lowest of these (kcal/mol)
CC(=O)[C@@H]1C[C@H]1S: 0.0
C=C(SC)[C@@H]1CO1: 26.3
S[C@@H]1C[C@H]1[C@H]1CO1: 31.3